Calculated proton affinities of OC1CCN(C2CC2)C1 (isolated molecules, 298.15 K, machine-learned potential, ±0.5 kcal/mol):

ion formed,atom,proton affinity (kcal/mol)
OC1CC[NH+](C2CC2)C1,N,231.4